**Bonds broken and formed, computed (gas phase, 298.15 K, bond dissociation enthalpies in kcal/mol, from a machine-learned potential, ±0.6 kcal/mol)**

FC(F)C1CCC2NCCCC21 + ClCl → FC(F)(Cl)C1CCC2NCCCC21 + Cl
Broken: C-H in FC(F)C1CCC2NCCCC21 101.3, Cl-Cl in ClCl 57.8
Formed: C-Cl in FC(F)(Cl)C1CCC2NCCCC21 86.5, H-Cl in Cl 103.0
ΔH = 159.1 - 189.5 = -30.4 kcal/mol